## Hydrogenation of the C#C bond to C=C with [H][H] by substituent, computed (gas phase, 298.15 K, ±0.02 eV)

{"substituent": "chloromethyl", "molecule": "O=C(O)CC#CCCl", "product": "O=C(O)CC=CCCl", "reaction_enthalpy_ev": -1.906}
{"substituent": "fluoromethyl", "molecule": "O=C(O)CC#CCF", "product": "O=C(O)CC=CCF", "reaction_enthalpy_ev": -1.900}
{"substituent": "H", "molecule": "carboxymethylacetylene (C#CCC(=O)O)", "product": "C=CCC(=O)O", "reaction_enthalpy_ev": -1.842}
{"substituent": "4-pyridyl", "molecule": "O=C(O)CC#Cc1ccncc1", "product": "O=C(O)CC=Cc1ccncc1", "reaction_enthalpy_ev": -1.817}
{"substituent": "4-aminophenyl", "molecule": "Nc1ccc(C#CCC(=O)O)cc1", "product": "Nc1ccc(C=CCC(=O)O)cc1", "reaction_enthalpy_ev": -1.776}
{"substituent": "tert-butyl", "molecule": "CC(C)(C)C#CCC(=O)O", "product": "CC(C)(C)C=CCC(=O)O", "reaction_enthalpy_ev": -1.768}
{"substituent": "cyclobutyl", "molecule": "O=C(O)CC#CC1CCC1", "product": "O=C(O)CC=CC1CCC1", "reaction_enthalpy_ev": -1.767}
{"substituent": "2-hydroxyethyl", "molecule": "O=C(O)CC#CCCO", "product": "O=C(O)CC=CCCO", "reaction_enthalpy_ev": -1.734}